Enthalpies of homolysis, computed (isolated molecules, 298.15 K, ±3 kJ/mol)

O=C(NC[N+](=O)[O-])c1cccc(S)c1

bond	radicals formed	enthalpy of homolysis (kJ/mol)
C-N	[CH2]NC(=O)c1cccc(S)c1 + O=[N+][O-]	230
S-H	O=C(NC[N+](=O)[O-])c1cccc([S])c1 + [H] (hydrogen atom)	339
C-S	O=C(NC[N+](=O)[O-])c1c[c]ccc1 + [SH] (sulfanyl radical)	368
C-H	O=C(N[CH][N+](=O)[O-])c1cccc(S)c1 + [H] (hydrogen atom)	368
C-N	[NH]C(=O)c1cccc(S)c1 + [CH2][N+](=O)[O-]	400
C-N	O=[C]c1cccc(S)c1 + [NH]C[N+](=O)[O-]	401
C-C	O=[C]NC[N+](=O)[O-] + Sc1c[c]ccc1	434
N-H	O=C([N]C[N+](=O)[O-])c1cccc(S)c1 + [H] (hydrogen atom)	460
C-H	O=C(NC[N+](=O)[O-])c1[c]ccc(S)c1 + [H] (hydrogen atom)	468
C-H	O=C(NC[N+](=O)[O-])c1[c]c(S)ccc1 + [H] (hydrogen atom)	469
C-H	O=C(NC[N+](=O)[O-])c1c[c]cc(S)c1 + [H] (hydrogen atom)	473
C-H	O=C(NC[N+](=O)[O-])c1cc[c]c(S)c1 + [H] (hydrogen atom)	475

O=C(NC[N+](=O)[O-])c1cccc([N+](=O)[O-])c1

bond	radicals formed	enthalpy of homolysis (kJ/mol)
C-N	[CH2]NC(=O)c1cccc([N+](=O)[O-])c1 + O=[N+][O-]	228
C-N	O=C(NC[N+](=O)[O-])c1c[c]ccc1 + O=[N+][O-]	304
C-H	O=C(N[CH][N+](=O)[O-])c1cccc([N+](=O)[O-])c1 + [H] (hydrogen atom)	371
C-N	[NH]C(=O)c1cccc([N+](=O)[O-])c1 + [CH2][N+](=O)[O-]	400
C-N	O=[C]c1cccc([N+](=O)[O-])c1 + [NH]C[N+](=O)[O-]	403
C-C	O=[C]NC[N+](=O)[O-] + O=[N+]([O-])c1c[c]ccc1	433
N-H	O=C([N]C[N+](=O)[O-])c1cccc([N+](=O)[O-])c1 + [H] (hydrogen atom)	460
C-H	O=C(NC[N+](=O)[O-])c1[c]ccc([N+](=O)[O-])c1 + [H] (hydrogen atom)	471
C-H	O=C(NC[N+](=O)[O-])c1[c]c([N+](=O)[O-])ccc1 + [H] (hydrogen atom)	477
C-H	O=C(NC[N+](=O)[O-])c1c[c]cc([N+](=O)[O-])c1 + [H] (hydrogen atom)	477
C-H	O=C(NC[N+](=O)[O-])c1cc[c]c([N+](=O)[O-])c1 + [H] (hydrogen atom)	485